# Isomers, computed (isolated molecules, 298.15 K, ±0.3 kcal/mol)

## C12H8BrNO

isomer: relative enthalpy (kcal/mol)
C=C/C=C(\C(=O)Br)c1ccc(C#N)cc1: 1.3
C=C/C=C(/C(=O)Br)c1ccc(C#N)cc1: 0.0

## C12H14N2O5

C#C[C@H](OCCCO)[C@H](C(=O)O)c1cncnc1O: 0.1
C#C[C@H](OCCCO)[C@@H](C(=O)O)c1cncnc1O: 0.0